# Isomers of C9H10O2, calculated (gas phase, 298.15 K, from a machine-learned potential, ±0.2 kcal/mol)

isomer	ΔH relative to the lowest isomer listed (kcal/mol)
C=C/C=C(/C(=O)C=C)[C@H]1CO1	0.0
C=C/C=C(\C(=O)C=C)[C@H]1CO1	0.2